Relaxed molecules, calculated positions (Å). Atoms in the order of the SMILES, hydrogens last

COC(=O)COCOCCC(=O)O

Angles: C1–O2–C3 115°, O2–C3–O4 124°, O2–C3–C5 110°, O4–C3–C5 126°, C3–C5–O6 110°, C5–O6–C7 113°, O6–C7–O8 112°, C7–O8–C9 115°, O8–C9–C10 114°, C9–C10–C11 113°, C10–C11–O12 122°, C10–C11–O13 117°, O12–C11–O13 121°

atom x y z
C1 -3.031 2.176 -1.612
O2 -1.769 2.371 -0.955
C3 -1.261 1.282 -0.385
O4 -1.811 0.207 -0.387
C5 0.096 1.580 0.202
O6 0.446 0.574 1.114
C7 1.842 0.376 1.197
O8 2.372 -0.132 0.015
C9 2.231 -1.542 -0.148
C10 0.791 -2.025 -0.230
C11 0.164 -2.266 1.133
O12 0.779 -2.782 2.030
O13 -1.128 -1.961 1.266
H14 -3.309 3.150 -1.997
H15 -3.769 1.814 -0.903
H16 -2.923 1.457 -2.420
H17 0.072 2.563 0.676
H18 0.797 1.619 -0.637
H19 2.347 1.326 1.375
H20 1.983 -0.309 2.033
H21 2.747 -1.759 -1.079
H22 2.735 -2.061 0.669
H23 0.191 -1.353 -0.841
H24 0.791 -3.002 -0.719
H25 -1.381 -1.299 0.600

CC(=O)NCOCC(F)F

Angles: C1–C2–O3 123°, C1–C2–N4 115°, O3–C2–N4 122°, C2–N4–C5 123°, N4–C5–O6 113°, C5–O6–C7 113°, O6–C7–C8 107°, C7–C8–F9 110°, C7–C8–F10 109°, F9–C8–F10 107°

atom x y z
C1 1.775 0.942 -2.247
C2 0.509 0.982 -1.429
O3 -0.598 0.820 -1.905
N4 0.701 1.232 -0.096
C5 -0.380 1.273 0.845
O6 -0.538 0.076 1.571
C7 -1.038 -0.984 0.788
C8 -1.131 -2.185 1.689
F9 0.108 -2.632 2.009
F10 -1.761 -3.185 1.021
H11 2.468 0.205 -1.845
H12 2.265 1.914 -2.228
H13 1.523 0.685 -3.270
H14 1.641 1.269 0.255
H15 -1.286 1.510 0.286
H16 -0.181 2.035 1.592
H17 -2.030 -0.750 0.394
H18 -0.378 -1.226 -0.048
H19 -1.668 -1.987 2.615

C=C(CO/C=C/CC)[S@@](C)=O

Angles: C1–C2–C3 125°, C1–C2–S9 117°, C3–C2–S9 118°, C2–C3–O4 115°, C3–O4–C5 117°, O4–C5–C6 129°, C5–C6–C7 122°, C6–C7–C8 112°, C2–S9–C10 98°, C2–S9–O11 107°, C10–S9–O11 106°

C5=C6 E: O4 and C7 on opposite sides

atom x y z
C1 -1.583 -0.587 2.026
C2 -1.522 0.530 1.308
C3 -0.357 1.480 1.308
O4 0.086 1.876 0.019
C5 0.828 0.977 -0.687
C6 1.160 -0.272 -0.354
C7 2.023 -1.121 -1.236
C8 3.342 -1.496 -0.566
S9 -3.052 1.070 0.532
C10 -2.586 0.745 -1.171
O11 -4.085 0.064 0.871
H12 -2.504 -1.151 2.071
H13 -0.722 -0.935 2.584
H14 -0.652 2.410 1.792
H15 0.469 1.040 1.873
H16 1.145 1.416 -1.624
H17 0.823 -0.707 0.577
H18 1.485 -2.035 -1.499
H19 2.219 -0.593 -2.170
H20 3.928 -0.603 -0.348
H21 3.937 -2.149 -1.204
H22 3.166 -2.017 0.375
H23 -1.771 1.406 -1.454
H24 -3.475 0.950 -1.764
H25 -2.299 -0.300 -1.256

CO/C(CC(F)(F)F)=N/CF

Angles: C1–O2–C3 116°, O2–C3–C4 110°, O2–C3–N9 121°, C4–C3–N9 129°, C3–C4–C5 112°, C4–C5–F6 112°, C4–C5–F7 113°, C4–C5–F8 110°, F6–C5–F7 107°, F6–C5–F8 107°, F7–C5–F8 108°, C3–N9–C10 119°, N9–C10–F11 111°

C3=N9 E: O2 and C10 on opposite sides

atom x y z
C1 -0.429 0.875 2.470
O2 -0.372 -0.245 1.583
C3 -0.336 0.048 0.280
C4 -0.225 -1.219 -0.532
C5 1.203 -1.692 -0.657
F6 1.978 -0.772 -1.249
F7 1.757 -1.976 0.521
F8 1.260 -2.798 -1.406
N9 -0.394 1.250 -0.120
C10 -0.362 1.521 -1.527
F11 -1.432 0.918 -2.187
H12 -0.459 0.449 3.467
H13 0.450 1.501 2.343
H14 -1.318 1.468 2.270
H15 -0.614 -1.071 -1.534
H16 -0.787 -2.010 -0.041
H17 0.551 1.161 -1.999
H18 -0.470 2.591 -1.679

C=C/C=C(/CCO)C(=O)c1ccc([N+](=O)[O-])cc1

Angles: C1–C2–C3 123°, C2–C3–C4 126°, C3–C4–C5 123°, C3–C4–C8 121°, C5–C4–C8 117°, C4–C5–C6 114°, C5–C6–O7 113°, C4–C8–O9 120°, C4–C8–C10 120°, O9–C8–C10 120°, C8–C10–C11 121°, C8–C10–C18 118°, C11–C10–C18 120°, C10–C11–C12 120°, C11–C12–C13 118°, C12–C13–N14 119°, C12–C13–C17 123°, N14–C13–C17 119°, C13–N14–O15 118°, C13–N14–O16 117°, O15–N14–O16 125°, C13–C17–C18 118°, C10–C18–C17 120°

C3=C4 Z: C2 and C8 on the same side

atom x y z
C1 3.695 -0.859 -0.997
C2 2.492 -0.774 -0.417
C3 2.215 0.128 0.689
C4 1.029 0.272 1.302
C5 0.820 1.218 2.455
C6 0.204 0.561 3.690
O7 0.918 -0.580 4.108
C8 -0.137 -0.589 0.922
O9 -0.493 -1.487 1.667
C10 -0.881 -0.317 -0.343
C11 -0.565 0.776 -1.150
C12 -1.290 1.022 -2.309
C13 -2.316 0.153 -2.638
N14 -3.083 0.402 -3.869
O15 -2.796 1.393 -4.522
O16 -3.957 -0.401 -4.160
C17 -2.652 -0.946 -1.856
C18 -1.926 -1.174 -0.699
H19 3.877 -1.539 -1.816
H20 4.523 -0.252 -0.656
H21 1.685 -1.403 -0.777
H22 3.050 0.718 1.052
H23 0.165 2.041 2.146
H24 1.787 1.648 2.714
H25 -0.845 0.314 3.502
H26 0.232 1.271 4.514
H27 0.689 -1.284 3.491
H28 0.249 1.431 -0.874
H29 -1.073 1.861 -2.950
H30 -3.459 -1.591 -2.161
H31 -2.155 -2.011 -0.056

N#CC/N=C\C=C\C(F)(F)F

Angles: N1–C2–C3 178°, C2–C3–N4 112°, C3–N4–C5 118°, N4–C5–C6 128°, C5–C6–C7 120°, C6–C7–C8 123°, C7–C8–F9 113°, C7–C8–F10 111°, C7–C8–F11 111°, F9–C8–F10 108°, F9–C8–F11 108°, F10–C8–F11 107°

N4=C5 Z: C3 and C6 on the same side
C6=C7 E: C5 and C8 on opposite sides

atom x y z
N1 -0.025 1.070 3.131
C2 -0.339 1.617 2.161
C3 -0.720 2.278 0.909
N4 0.364 2.268 -0.076
C5 0.696 1.152 -0.598
C6 0.136 -0.176 -0.337
C7 0.573 -1.233 -1.024
C8 0.045 -2.614 -0.821
F9 -0.901 -2.670 0.115
F10 1.025 -3.449 -0.461
F11 -0.480 -3.090 -1.956
H12 -1.624 1.799 0.525
H13 -0.963 3.313 1.132
H14 1.496 1.191 -1.334
H15 -0.628 -0.307 0.415
H16 1.346 -1.149 -1.778

CC(=O)CC/C(CCO)=N\O

Angles: C1–C2–O3 122°, C1–C2–C4 116°, O3–C2–C4 122°, C2–C4–C5 114°, C4–C5–C6 113°, C5–C6–C7 120°, C5–C6–N10 123°, C7–C6–N10 117°, C6–C7–C8 115°, C7–C8–O9 113°, C6–N10–O11 112°

C6=N10 E: C7 and O11 on opposite sides

atom x y z
C1 -0.965 -2.143 -2.422
C2 -1.160 -1.389 -1.134
O3 -1.989 -0.510 -1.024
C4 -0.274 -1.803 0.019
C5 -0.330 -0.852 1.213
C6 0.351 0.462 0.948
C7 -0.475 1.709 0.805
C8 0.324 2.991 0.648
O9 1.093 3.020 -0.539
N10 1.620 0.590 0.848
O11 2.287 -0.641 1.028
H12 -1.737 -1.869 -3.134
H13 -0.982 -3.218 -2.242
H14 0.015 -1.900 -2.834
H15 -0.601 -2.802 0.324
H16 0.750 -1.919 -0.336
H17 0.163 -1.327 2.060
H18 -1.370 -0.664 1.473
H19 -1.111 1.787 1.692
H20 -1.149 1.572 -0.043
H21 -0.365 3.832 0.586
H22 0.961 3.141 1.524
H23 1.736 2.312 -0.444
H24 3.208 -0.376 0.981

COCCOC(=N)Cc1ccc([N+](=O)[O-])cc1

Angles: C1–O2–C3 112°, O2–C3–C4 108°, C3–C4–O5 111°, C4–O5–C6 117°, O5–C6–N7 122°, O5–C6–C8 110°, N7–C6–C8 128°, C6–C8–C9 110°, C8–C9–C10 121°, C8–C9–C17 120°, C10–C9–C17 119°, C9–C10–C11 121°, C10–C11–C12 119°, C11–C12–N13 119°, C11–C12–C16 122°, N13–C12–C16 119°, C12–N13–O14 118°, C12–N13–O15 118°, O14–N13–O15 125°, C12–C16–C17 118°, C9–C17–C16 121°

atom x y z
C1 0.425 -3.053 0.762
O2 -0.085 -2.140 1.707
C3 0.944 -1.370 2.290
C4 0.315 -0.323 3.171
O5 -0.455 0.597 2.387
C6 0.226 1.569 1.755
N7 1.458 1.781 1.977
C8 -0.667 2.256 0.754
C9 -0.647 1.514 -0.562
C10 -1.039 0.174 -0.628
C11 -0.992 -0.515 -1.831
C12 -0.551 0.151 -2.965
N13 -0.494 -0.575 -4.239
O14 -0.123 0.040 -5.227
O15 -0.820 -1.753 -4.233
C16 -0.161 1.479 -2.935
C17 -0.211 2.154 -1.722
H18 -0.416 -3.619 0.373
H19 1.139 -3.743 1.223
H20 0.922 -2.531 -0.061
H21 1.552 -0.890 1.516
H22 1.602 -2.005 2.897
H23 -0.402 -0.783 3.846
H24 1.078 0.213 3.729
H25 1.787 2.552 1.406
H26 -0.325 3.279 0.607
H27 -1.680 2.283 1.154
H28 -1.360 -0.339 0.268
H29 -1.287 -1.550 -1.901
H30 0.173 1.960 -3.840
H31 0.095 3.191 -1.678